**Conformers of O[C@@H](/C=C\C1CC1)[C@H]1CO1 (computed, isolated molecules, atoms numbered as in the SMILES, hydrogens last, ±0.1 kcal/mol)**

| conformer | shape | relative energy (kcal/mol) |
| --- | --- | --- |
| 1 | H11-O1-C2-C3 -164°; O1-C2-C3-C4 -146°; C3-C4-C5-C6 -143°; O1-C2-C8-C9 -33°; hydrogen bond O1-H···O10 2.21 Å | 0.00 |
| 2 | H11-O1-C2-C3 -166°; O1-C2-C3-C4 29°; C3-C4-C5-C6 143°; O1-C2-C8-C9 -33°; hydrogen bond O1-H···O10 2.19 Å | 1.53 |
| 3 | H11-O1-C2-C3 -164°; O1-C2-C3-C4 -140°; C3-C4-C5-C6 131°; O1-C2-C8-C9 -32°; hydrogen bond O1-H···O10 2.21 Å | 1.74 |
| 4 | H11-O1-C2-C3 -162°; O1-C2-C3-C4 -138°; C3-C4-C5-C6 -30°; O1-C2-C8-C9 -33°; hydrogen bond O1-H···O10 2.19 Å | 3.45 |
| 5 | H11-O1-C2-C3 49°; O1-C2-C3-C4 -133°; C3-C4-C5-C6 69°; O1-C2-C8-C9 94° | 3.92 |